## Tautomers, computed (gas phase, 298.15 K, ±0.4 to 1 kcal/mol)

tautomer A,tautomer B,ΔH (A to B) (kcal/mol),ΔG (A to B) (kcal/mol)
CNc1nnnc(C)c1C(C#N)Cc1cc(NC(S)C(N)=O)sn1,CNc1nnnc(C)c1C(C#N)CC1=NSC(=NC(S)C(N)=O)C1,14.1,13.9
CNc1nnnc(C)c1C(C#N)Cc1cc(NC(S)C(N)=O)sn1,CN=c1nn[nH]c(C)c1C(C#N)Cc1cc(NC(S)C(=N)O)sn1,26.5,27.0
CNc1nnnc(C)c1C(C#N)Cc1cc(NC(S)C(N)=O)sn1,CN=c1nn[nH]c(C)c1C(C#N)CC1=NSC(=NC(S)C(N)=O)C1,22.8,21.3
CNc1nnnc(C)c1C(C#N)Cc1cc(NC(S)C(N)=O)sn1,CNc1nnnc(C)c1C(C#N)CC1=NSC(=NC(S)=C(N)O)C1,23.9,24.1
CNc1nocc1Cl,CN=c1[nH]occ1Cl,20.5,20.5
CNc1nonc1C(C)=O,C=C(O)c1no[nH]c1=NC,32.8,33.9
CNc1nonc1C(C)=O,C=C(O)c1nonc1NC,13.2,14.4
CNc1nonc1C(C)=O,CN=c1[nH]onc1C(C)=O,29.0,29.2
CNc1nsc(S)n1,CNc1nc(=S)s[nH]1,8.9,9.0
CNc1nsc(S)n1,CNc1nsc(=S)[nH]1,-0.2,0.3
CNc1nsc(S)n1,CN=c1[nH]sc(=S)[nH]1,12.6,12.9
CNc1occ(CC(=O)n2cncn2)c1N(C)C,CN=C1OC=C(C=C(O)n2cncn2)C1N(C)C,8.8,9.3
CNc1occ(CC(=O)n2cncn2)c1N(C)C,CN=C1OC=C(CC(=O)n2cncn2)C1N(C)C,-0.2,0.1
CNc1occ(CC(=O)n2cncn2)c1N(C)C,CNc1occ(C=C(O)n2cncn2)c1N(C)C,5.2,5.9
CNc1occ2c(C#CC3CCCN3)c(CNC=NO)ccc12,CNc1occ2c(C#CC3CCCN3)c(CN=CNO)ccc12,10.7,10.7
CNc1occ2c(C#CC3CCCN3)c(CNC=NO)ccc12,CNc1occ2c(C#CC3CCCN3)c(CNCN=O)ccc12,23.1,23.4
CNc1occ2c(C#CC3CCCN3)c(CNC=NO)ccc12,CN=C1OC=C2C(C#CC3CCCN3)=C(CN=CNO)C=CC21,27.4,26.9
CNc1occ2c(C#CC3CCCN3)c(CNC=NO)ccc12,CN=C1OC=C2C(C#CC3CCCN3)=C(CNC=NO)C=CC21,18.3,17.6